# Proton affinities (calculated, gas phase, 298.15 K, machine-learned potential, ±0.019 eV)

## CCCC(C)C(=O)OC

ion formed,atom,proton affinity (eV)
CCCC(C)C(=[OH+])OC,O,8.756
CCCC(C)C(=O)[OH+]C,O,7.956

## CCCC(C)C(N)=O

ion formed,atom,proton affinity (eV)
CCCC(C)C(N)=[OH+],O,9.229

## CCCC(C)C=O

ion formed,atom,proton affinity (eV)
CCCC(C)C=[OH+],O,8.304

## CCCC(C)CO

ion formed,atom,proton affinity (eV)
CCCC(C)C[OH2+],O,8.260

## CCCC(C)N

ion formed,atom,proton affinity (eV)
CCCC(C)[NH3+],N,9.657

## CCCC(C)N(C)C

ion formed,atom,proton affinity (eV)
CCCC(C)[NH+](C)C,N,10.144

## CCCC(C)O

ion formed,atom,proton affinity (eV)
CCCC(C)[OH2+],O,8.364